Calculated effects of one substituent (gas phase, 298.15 K, machine-learned potential, ±0.6 kcal/mol)

Addition of methanol to the carbonyl group with CO

substituent,molecule,product,reaction enthalpy (kcal/mol)
nitro,O=C(Cc1ccccc1)C[N+](=O)[O-],COC(O)(Cc1ccccc1)C[N+](=O)[O-],-13.9
carbamoyl,NC(=O)CC(=O)Cc1ccccc1,COC(O)(CC(N)=O)Cc1ccccc1,-12.2
chloro,O=C(CCl)Cc1ccccc1,COC(O)(CCl)Cc1ccccc1,-11.9
cyano,N#CCC(=O)Cc1ccccc1,COC(O)(CC#N)Cc1ccccc1,-11.6
acetoxy,CC(=O)OCC(=O)Cc1ccccc1,COC(O)(COC(C)=O)Cc1ccccc1,-11.5
ethynyl,C#CCC(=O)Cc1ccccc1,C#CCC(O)(Cc1ccccc1)OC,-11.2
carboxy,O=C(O)CC(=O)Cc1ccccc1,COC(O)(CC(=O)O)Cc1ccccc1,-10.8
hydroxy,O=C(CO)Cc1ccccc1,COC(O)(CO)Cc1ccccc1,-10.6
phenyl,O=C(Cc1ccccc1)Cc1ccccc1,COC(O)(Cc1ccccc1)Cc1ccccc1,-9.8
methyl,CCC(=O)Cc1ccccc1,CCC(O)(Cc1ccccc1)OC,-9.7
trifluoromethyl,O=C(Cc1ccccc1)CC(F)(F)F,COC(O)(Cc1ccccc1)CC(F)(F)F,-9.5
hydroxymethyl,O=C(CCO)Cc1ccccc1,COC(O)(CCO)Cc1ccccc1,-8.9

Bond dissociation enthalpy

substituent,molecule,product,bond dissociation enthalpy (kcal/mol)
mercapto,CSCCCCCS,CSCC[CH]CCS + [H],96.9
ethyl,CCCCCCCSC,CCCC[CH]CCSC + [H],98.5
fluoro,CSCCCCCF,CSCC[CH]CCF + [H],98.6
isopropyl,CSCCCCCC(C)C,CSCC[CH]CCC(C)C + [H],98.6
acetoxy,CSCCCCCOC(C)=O,CSCC[CH]CCOC(C)=O + [H],98.8
vinyl,C=CCCCCCSC,C=CCC[CH]CCSC + [H],98.9
carbamoyl,CSCCCCCC(N)=O,CSCC[CH]CCC(N)=O + [H],99.0
tert-butyl,CSCCCCCC(C)(C)C,CSCC[CH]CCC(C)(C)C + [H],99.1
trifluoromethyl,CSCCCCCC(F)(F)F,CSCC[CH]CCC(F)(F)F + [H],99.1
bromo,CSCCCCCBr,CSCC[CH]CCBr + [H],99.2
carboxy,CSCCCCCC(=O)O,CSCC[CH]CCC(=O)O + [H],99.5
methoxycarbonyl,COC(=O)CCCCCSC,COC(=O)CC[CH]CCSC + [H],99.5

substituent,molecule,product,bond dissociation enthalpy (kcal/mol)
azidocarbonyl,CC(Cc1ccccc1)C(=O)N=[N+]=[N-],C[C](Cc1ccccc1)C(=O)N=[N+]=[N-] + [H],89.0
amino,CC(N)Cc1ccccc1,C[C](N)Cc1ccccc1 + [H],91.3
carbamoyl,CC(Cc1ccccc1)C(N)=O,C[C](Cc1ccccc1)C(N)=O + [H],92.3
methylthio,CSC(C)Cc1ccccc1,CS[C](C)Cc1ccccc1 + [H],92.6
methylsulfonyl,CC(Cc1ccccc1)S(C)(=O)=O,C[C](Cc1ccccc1)S(C)(=O)=O + [H],96.3
chloro,CC(Cl)Cc1ccccc1,C[C](Cl)Cc1ccccc1 + [H],96.5
aminomethyl,CC(CN)Cc1ccccc1,C[C](CN)Cc1ccccc1 + [H],96.7
tert-butyl,CC(Cc1ccccc1)C(C)(C)C,C[C](Cc1ccccc1)C(C)(C)C + [H],96.8
benzyl,CC(Cc1ccccc1)Cc1ccccc1,C[C](Cc1ccccc1)Cc1ccccc1 + [H],97.0
hydroxymethyl,CC(CO)Cc1ccccc1,C[C](CO)Cc1ccccc1 + [H],97.0
dimethoxyphosphoryloxy,COP(=O)(OC)OC(C)Cc1ccccc1,COP(=O)(OC)O[C](C)Cc1ccccc1 + [H],98.2
trifluoromethyl,CC(Cc1ccccc1)C(F)(F)F,C[C](Cc1ccccc1)C(F)(F)F + [H],99.6